## Reaction enthalpies from bond strengths (computed, isolated molecules, 298.15 K, bond dissociation enthalpies in kJ/mol, from a machine-learned potential, ±2 kJ/mol)

CC(=O)OCC=S + ClCl → CC(=O)OCl + S=CCCl
Broken: O-C in CC(=O)OCC=S 283.7, Cl-Cl in ClCl 242.0
Formed: O-Cl in CC(=O)OCl 196.7, C-Cl in S=CCCl 261.8
ΔH = 525.7 - 458.5 = 67.2 kJ/mol